**Computed reaction enthalpies from bond strengths (isolated molecules, 298.15 K, bond dissociation enthalpies in kJ/mol, ±3 kJ/mol)**

FC(F)(CCC1CCCC2CCCC21)c1nnn[nH]1 + ammonia, N -> NC1CCCC2CCCC12 + CCC(F)(F)c1nnn[nH]1: ΔH 30.8 kJ/mol
  broken: C-C in FC(F)(CCC1CCCC2CCCC21)c1nnn[nH]1 373.8, N-H in ammonia, N 448.6
  formed: C-N in NC1CCCC2CCCC12 363.1, C-H in CCC(F)(F)c1nnn[nH]1 428.5